Enthalpies of homolysis, calculated (isolated molecules, 298.15 K, from a machine-learned potential, ±0.03 eV):

**CSCC=Cc1cccc(N(C)C)c1**

bond: radicals formed, enthalpy of homolysis (eV)
- C-S: methyl radical ([CH3]) + CN(C)c1cccc(C=CC[S])c1, 3.250
- C-S: C[S] + [CH2]C=Cc1cccc(N(C)C)c1, 2.408
- C-C: [CH2]SC + [CH]=Cc1cccc(N(C)C)c1, 4.101
- C-C: [CH]=CCSC + CN(C)c1c[c]ccc1, 5.070
- C-N: CSCC=Cc1c[c]ccc1 + C[N]C, 4.098
- C-N: C[N]c1cccc(C=CCSC)c1 + methyl radical ([CH3]), 3.028
- C-H: [CH2]SCC=Cc1cccc(N(C)C)c1 + hydrogen atom ([H]), 4.074
- C-H: CS[CH]C=Cc1cccc(N(C)C)c1 + hydrogen atom ([H]), 3.410
- C-H: CSC[C]=Cc1cccc(N(C)C)c1 + hydrogen atom ([H]), 4.735
- C-H: CSCC=[C]c1cccc(N(C)C)c1 + hydrogen atom ([H]), 4.517
- C-H: CSCC=Cc1[c]ccc(N(C)C)c1 + hydrogen atom ([H]), 4.914
- C-H: CSCC=Cc1c[c]cc(N(C)C)c1 + hydrogen atom ([H]), 4.866
- C-H: CSCC=Cc1cc[c]c(N(C)C)c1 + hydrogen atom ([H]), 4.833
- C-H: [CH2]N(C)c1cccc(C=CCSC)c1 + hydrogen atom ([H]), 3.906
- C-H: CSCC=Cc1[c]c(N(C)C)ccc1 + hydrogen atom ([H]), 4.806

**CSCC=Cc1cccc(N)c1**

- C-S: methyl radical ([CH3]) + Nc1cccc(C=CC[S])c1, 3.252
- C-S: C[S] + [CH2]C=Cc1cccc(N)c1, 2.397
- C-C: [CH2]SC + [CH]=Cc1cccc(N)c1, 4.102
- C-C: [CH]=CCSC + Nc1c[c]ccc1, 5.076
- C-N: CSCC=Cc1c[c]ccc1 + amino radical ([NH2]), 4.515
- C-H: [CH2]SCC=Cc1cccc(N)c1 + hydrogen atom ([H]), 4.075
- C-H: CS[CH]C=Cc1cccc(N)c1 + hydrogen atom ([H]), 3.430
- C-H: CSC[C]=Cc1cccc(N)c1 + hydrogen atom ([H]), 4.738
- C-H: CSCC=[C]c1cccc(N)c1 + hydrogen atom ([H]), 4.518
- C-H: CSCC=Cc1[c]ccc(N)c1 + hydrogen atom ([H]), 4.939
- C-H: CSCC=Cc1c[c]cc(N)c1 + hydrogen atom ([H]), 4.880
- C-H: CSCC=Cc1cc[c]c(N)c1 + hydrogen atom ([H]), 4.921
- N-H: CSCC=Cc1cccc([NH])c1 + hydrogen atom ([H]), 3.944
- C-H: CSCC=Cc1[c]c(N)ccc1 + hydrogen atom ([H]), 4.891

**CSCC=Cc1cccc(NC(C)=O)c1**

- C-S: methyl radical ([CH3]) + CC(=O)Nc1cccc(C=CC[S])c1, 3.255
- C-S: C[S] + [CH2]C=Cc1cccc(NC(C)=O)c1, 2.386
- C-C: [CH2]SC + [CH]=Cc1cccc(NC(C)=O)c1, 4.104
- C-C: [CH]=CCSC + CC(=O)Nc1c[c]ccc1, 5.086
- C-N: CSCC=Cc1c[c]ccc1 + CC([NH])=O, 4.759
- C-N: CSCC=Cc1cccc([NH])c1 + acetyl radical (C[C]=O), 3.600
- C-C: CSCC=Cc1cccc(N[C]=O)c1 + methyl radical ([CH3]), 3.809
- C-H: [CH2]SCC=Cc1cccc(NC(C)=O)c1 + hydrogen atom ([H]), 4.081
- C-H: CS[CH]C=Cc1cccc(NC(C)=O)c1 + hydrogen atom ([H]), 3.396
- C-H: CSC[C]=Cc1cccc(NC(C)=O)c1 + hydrogen atom ([H]), 4.740
- C-H: CSCC=[C]c1cccc(NC(C)=O)c1 + hydrogen atom ([H]), 4.507
- C-H: CSCC=Cc1[c]ccc(NC(C)=O)c1 + hydrogen atom ([H]), 4.894
- C-H: CSCC=Cc1c[c]cc(NC(C)=O)c1 + hydrogen atom ([H]), 4.888
- C-H: CSCC=Cc1cc[c]c(NC(C)=O)c1 + hydrogen atom ([H]), 4.915
- N-H: CSCC=Cc1cccc([N]C(C)=O)c1 + hydrogen atom ([H]), 4.172
- C-H: [CH2]C(=O)Nc1cccc(C=CCSC)c1 + hydrogen atom ([H]), 4.244
- C-H: CSCC=Cc1[c]c(NC(C)=O)ccc1 + hydrogen atom ([H]), 4.886

**CSCC=Cc1cccc(SC)c1**

- C-S: methyl radical ([CH3]) + CSc1cccc(C=CC[S])c1, 3.271
- C-S: C[S] + [CH2]C=Cc1cccc(SC)c1, 2.394
- C-C: [CH2]SC + [CH]=Cc1cccc(SC)c1, 4.100
- C-C: [CH]=CCSC + CSc1c[c]ccc1, 5.080
- C-S: CSCC=Cc1c[c]ccc1 + C[S], 3.749
- C-S: CSCC=Cc1cccc([S])c1 + methyl radical ([CH3]), 2.925
- C-H: [CH2]SCC=Cc1cccc(SC)c1 + hydrogen atom ([H]), 4.078
- C-H: CS[CH]C=Cc1cccc(SC)c1 + hydrogen atom ([H]), 3.389
- C-H: CSC[C]=Cc1cccc(SC)c1 + hydrogen atom ([H]), 4.733
- C-H: CSCC=[C]c1cccc(SC)c1 + hydrogen atom ([H]), 4.507
- C-H: CSCC=Cc1[c]ccc(SC)c1 + hydrogen atom ([H]), 4.898
- C-H: CSCC=Cc1c[c]cc(SC)c1 + hydrogen atom ([H]), 4.876
- C-H: CSCC=Cc1cc[c]c(SC)c1 + hydrogen atom ([H]), 4.885
- C-H: [CH2]Sc1cccc(C=CCSC)c1 + hydrogen atom ([H]), 4.074
- C-H: CSCC=Cc1[c]c(SC)ccc1 + hydrogen atom ([H]), 4.836

**CSCC=Cc1cccc([N+](=O)[O-])c1**

- C-S: methyl radical ([CH3]) + O=[N+]([O-])c1cccc(C=CC[S])c1, 3.257
- C-S: C[S] + [CH2]C=Cc1cccc([N+](=O)[O-])c1, 2.396
- C-C: [CH2]SC + [CH]=Cc1cccc([N+](=O)[O-])c1, 4.105
- C-C: [CH]=CCSC + O=[N+]([O-])c1c[c]ccc1, 5.112
- C-H: [CH2]SCC=Cc1cccc([N+](=O)[O-])c1 + hydrogen atom ([H]), 4.086
- C-H: CS[CH]C=Cc1cccc([N+](=O)[O-])c1 + hydrogen atom ([H]), 3.407
- C-H: CSC[C]=Cc1cccc([N+](=O)[O-])c1 + hydrogen atom ([H]), 4.736
- C-H: CSCC=[C]c1cccc([N+](=O)[O-])c1 + hydrogen atom ([H]), 4.542
- C-H: CSCC=Cc1[c]ccc([N+](=O)[O-])c1 + hydrogen atom ([H]), 4.887
- C-H: CSCC=Cc1c[c]cc([N+](=O)[O-])c1 + hydrogen atom ([H]), 4.917
- C-H: CSCC=Cc1cc[c]c([N+](=O)[O-])c1 + hydrogen atom ([H]), 5.028
- C-H: CSCC=Cc1[c]c([N+](=O)[O-])ccc1 + hydrogen atom ([H]), 5.019
- C-N: CSCC=Cc1c[c]ccc1 + O=[N+][O-], 3.185

**CSc1cccc(C=CCC(=O)O)c1**

- C-S: methyl radical ([CH3]) + O=C(O)CC=Cc1cccc([S])c1, 2.929
- C-S: C[S] + O=C(O)CC=Cc1c[c]ccc1, 3.756
- C-C: CSc1c[c]ccc1 + [CH]=CCC(=O)O, 5.070
- C-C: [CH]=Cc1cccc(SC)c1 + [CH2]C(=O)O, 4.202
- C-C: [CH2]C=Cc1cccc(SC)c1 + O=[C]O, 3.182
- C-O: CSc1cccc(C=CC[C]=O)c1 + hydroxyl radical ([OH]), 4.732
- C-H: [CH2]Sc1cccc(C=CCC(=O)O)c1 + hydrogen atom ([H]), 4.106
- C-H: CSc1[c]ccc(C=CCC(=O)O)c1 + hydrogen atom ([H]), 4.940
- C-H: CSc1c[c]cc(C=CCC(=O)O)c1 + hydrogen atom ([H]), 4.899
- C-H: CSc1cc[c]c(C=CCC(=O)O)c1 + hydrogen atom ([H]), 4.942
- C-H: CSc1cccc([C]=CCC(=O)O)c1 + hydrogen atom ([H]), 4.547
- C-H: CSc1cccc(C=[C]CC(=O)O)c1 + hydrogen atom ([H]), 4.758
- C-H: CSc1cccc(C=C[CH]C(=O)O)c1 + hydrogen atom ([H]), 3.329
- O-H: CSc1cccc(C=CCC([O])=O)c1 + hydrogen atom ([H]), 4.765
- C-H: CSc1[c]c(C=CCC(=O)O)ccc1 + hydrogen atom ([H]), 4.844

**CSc1cccc(C=CCC2CC2)c1**

- C-S: methyl radical ([CH3]) + [S]c1cccc(C=CCC2CC2)c1, 2.909
- C-S: C[S] + [c]1cccc(C=CCC2CC2)c1, 3.737
- C-C: CSc1c[c]ccc1 + [CH]=CCC1CC1, 5.055
- C-C: [CH]=Cc1cccc(SC)c1 + [CH2]C1CC1, 4.250
- C-C: [CH2]C=Cc1cccc(SC)c1 + [CH]1CC1, 3.442
- C-H: [CH2]Sc1cccc(C=CCC2CC2)c1 + hydrogen atom ([H]), 4.068
- C-H: CSc1[c]ccc(C=CCC2CC2)c1 + hydrogen atom ([H]), 4.878
- C-H: CSc1c[c]cc(C=CCC2CC2)c1 + hydrogen atom ([H]), 4.867
- C-H: CSc1cc[c]c(C=CCC2CC2)c1 + hydrogen atom ([H]), 4.885
- C-H: CSc1cccc([C]=CCC2CC2)c1 + hydrogen atom ([H]), 4.505
- C-H: CSc1cccc(C=[C]CC2CC2)c1 + hydrogen atom ([H]), 4.697
- C-H: CSc1cccc(C=C[CH]C2CC2)c1 + hydrogen atom ([H]), 3.446
- C-H: CSc1cccc(C=CC[C]2CC2)c1 + hydrogen atom ([H]), 4.629
- C-H: CSc1cccc(C=CCC2[CH]C2)c1 + hydrogen atom ([H]), 4.717
- C-H: CSc1[c]c(C=CCC2CC2)ccc1 + hydrogen atom ([H]), 4.842

**CSc1cccc(C=CCC=O)c1**

- C-S: methyl radical ([CH3]) + O=CCC=Cc1cccc([S])c1, 2.929
- C-S: C[S] + O=CCC=Cc1c[c]ccc1, 3.754
- C-C: CSc1c[c]ccc1 + [CH]=CCC=O, 5.064
- C-C: [CH]=Cc1cccc(SC)c1 + [CH2]C=O, 4.060
- C-C: [CH2]C=Cc1cccc(SC)c1 + formyl radical ([CH]=O), 2.778
- C-H: [CH2]Sc1cccc(C=CCC=O)c1 + hydrogen atom ([H]), 4.082
- C-H: CSc1[c]ccc(C=CCC=O)c1 + hydrogen atom ([H]), 4.892
- C-H: CSc1c[c]cc(C=CCC=O)c1 + hydrogen atom ([H]), 4.885
- C-H: CSc1cc[c]c(C=CCC=O)c1 + hydrogen atom ([H]), 4.909
- C-H: CSc1cccc([C]=CCC=O)c1 + hydrogen atom ([H]), 4.533
- C-H: CSc1cccc(C=[C]CC=O)c1 + hydrogen atom ([H]), 4.719
- C-H: CSc1cccc(C=C[CH]C=O)c1 + hydrogen atom ([H]), 3.255
- C-H: CSc1cccc(C=CC[C]=O)c1 + hydrogen atom ([H]), 3.860
- C-H: CSc1[c]c(C=CCC=O)ccc1 + hydrogen atom ([H]), 4.843